Computed isomers of C10H10N2O2 (isolated molecules, 298.15 K, machine-learned potential, ±0.2 kcal/mol):

isomer: relative enthalpy (kcal/mol)
C=C/C=N/Cc1ccc([N+](=O)[O-])cc1: 0.0
C=C/C=N\Cc1ccc([N+](=O)[O-])cc1: 3.2